Computed electron affinities of radicals (isolated molecules, 298.15 K, from a machine-learned potential, ±2 kJ/mol)

radical: anion, electron affinity (kJ/mol)
CCc1nc(C([O])=O)cs1: CCc1nc(C(=O)[O-])cs1, 345.5